**Calculated conformers (gas phase, atoms numbered as in the SMILES, hydrogens last, ±0.1 kcal/mol)**

NS(=O)(=O)COc1ccc(N[C@H](CO)[C@H]2OC[C@@](F)(Cl)[C@H]2Cl)s1

conformer,shape,relative energy (kcal/mol)
1,H24-N1-S2-O3 1°; N1-S2-C5-O6 -176°; S2-C5-O6-C7 -78°; C5-O6-C7-C8 -63°; C9-C10-N11-C12 67°,0.00
2,H24-N1-S2-O3 7°; N1-S2-C5-O6 176°; S2-C5-O6-C7 -110°; C5-O6-C7-C8 -109°; C9-C10-N11-C12 -45°,1.89
3,H24-N1-S2-O3 130°; N1-S2-C5-O6 -176°; S2-C5-O6-C7 -101°; C5-O6-C7-C8 40°; C9-C10-N11-C12 -26°,2.02
4,H24-N1-S2-O3 177°; N1-S2-C5-O6 -73°; S2-C5-O6-C7 68°; C5-O6-C7-C8 -120°; C9-C10-N11-C12 -128°,2.37
5,H24-N1-S2-O3 -130°; N1-S2-C5-O6 174°; S2-C5-O6-C7 99°; C5-O6-C7-C8 -32°; C9-C10-N11-C12 58°,3.08

NS(=O)(=O)COc1ccc(N[C@H](CO)[C@@H]2OC[C@](F)(Cl)[C@H]2Cl)s1

conformer,shape,relative energy (kcal/mol)
1,H24-N1-S2-O3 -44°; N1-S2-C5-O6 52°; S2-C5-O6-C7 104°; C5-O6-C7-C8 -51°; C9-C10-N11-C12 131°,0.00
2,H24-N1-S2-O3 176°; N1-S2-C5-O6 -53°; S2-C5-O6-C7 -105°; C5-O6-C7-C8 60°; C9-C10-N11-C12 -17°,0.05
3,H24-N1-S2-O3 125°; N1-S2-C5-O6 -61°; S2-C5-O6-C7 180°; C5-O6-C7-C8 3°; C9-C10-N11-C12 132°,0.82
4,H24-N1-S2-O3 -139°; N1-S2-C5-O6 -58°; S2-C5-O6-C7 -101°; C5-O6-C7-C8 42°; C9-C10-N11-C12 11°,1.01
5,H24-N1-S2-O3 133°; N1-S2-C5-O6 178°; S2-C5-O6-C7 -108°; C5-O6-C7-C8 -114°; C9-C10-N11-C12 -5°,2.02

NS(=O)(=O)COc1cccn1C(F)(F)F

conformer,shape,relative energy (kcal/mol)
1,H16-N1-S2-O3 43°; N1-S2-C5-O6 -51°; S2-C5-O6-C7 -98°; C5-O6-C7-C8 30°; C10-N11-C12-F13 125°,0.00
2,H16-N1-S2-O3 127°; N1-S2-C5-O6 -58°; S2-C5-O6-C7 -98°; C5-O6-C7-C8 33°; C10-N11-C12-F13 -115°,0.05
3,H16-N1-S2-O3 -176°; N1-S2-C5-O6 53°; S2-C5-O6-C7 -176°; C5-O6-C7-C8 -7°; C10-N11-C12-F13 -120°,0.83
4,H16-N1-S2-O3 5°; N1-S2-C5-O6 60°; S2-C5-O6-C7 -180°; C5-O6-C7-C8 -5°; C10-N11-C12-F13 2°,0.97
5,H16-N1-S2-O3 2°; N1-S2-C5-O6 60°; S2-C5-O6-C7 -104°; C5-O6-C7-C8 8°; C10-N11-C12-F13 3°,1.58

NS(=O)(=O)COc1cn[nH]n1

conformer,shape,relative energy (kcal/mol)
1,H12-N1-S2-O3 129°; N1-S2-C5-O6 -65°; S2-C5-O6-C7 -91°; C5-O6-C7-C8 166°,0.00
2,H12-N1-S2-O3 -6°; N1-S2-C5-O6 57°; S2-C5-O6-C7 -101°; C5-O6-C7-C8 172°,0.37
3,H12-N1-S2-O3 139°; N1-S2-C5-O6 61°; S2-C5-O6-C7 179°; C5-O6-C7-C8 180°,0.56
4,H12-N1-S2-O3 -178°; N1-S2-C5-O6 55°; S2-C5-O6-C7 177°; C5-O6-C7-C8 -178°,0.70

17
NS(=O)(=O)COc1cn[nH]n1 conformer 1, 0.00 kcal/mol
N -1.80 1.37 1.76
S -1.45 1.37 0.16
O -0.15 1.94 -0.00
O -2.60 1.84 -0.54
C -1.33 -0.38 -0.21
O -0.25 -0.97 0.47
C 0.93 -0.98 -0.19
C 2.18 -1.24 0.38
N 3.08 -1.20 -0.60
N 2.36 -0.93 -1.67
N 1.05 -0.79 -1.49
H -2.71 1.78 1.94
H -1.06 1.77 2.32
H -1.23 -0.46 -1.29
H -2.25 -0.85 0.14
H 2.46 -1.45 1.40
H 2.78 -0.81 -2.58

17
NS(=O)(=O)COc1cn[nH]n1 conformer 2, 0.37 kcal/mol
N -0.96 -1.54 0.91
S -2.08 -0.35 0.89
O -2.47 -0.05 2.23
O -3.02 -0.67 -0.13
C -1.13 1.08 0.36
O -0.51 0.84 -0.88
C 0.80 0.53 -0.84
C 1.57 0.11 -1.94
N 2.82 -0.06 -1.52
N 2.76 0.26 -0.24
N 1.57 0.62 0.23
H -0.67 -1.80 1.84
H -1.23 -2.31 0.32
H -1.86 1.87 0.23
H -0.42 1.32 1.14
H 1.28 -0.07 -2.96
H 3.57 0.22 0.35

17
NS(=O)(=O)COc1cn[nH]n1 conformer 3, 0.56 kcal/mol
N -2.04 -0.43 -2.04
S -2.41 -0.24 -0.46
O -3.21 -1.36 -0.07
O -2.81 1.10 -0.23
C -0.84 -0.49 0.34
O 0.05 0.50 -0.12
C 1.27 0.44 0.43
C 2.35 1.30 0.15
N 3.38 0.91 0.90
N 2.90 -0.12 1.57
N 1.63 -0.46 1.33
H -2.09 0.44 -2.55
H -2.56 -1.18 -2.46
H -0.49 -1.50 0.09
H -1.02 -0.41 1.41
H 2.42 2.13 -0.52
H 3.46 -0.63 2.23

17
NS(=O)(=O)COc1cn[nH]n1 conformer 4, 0.70 kcal/mol
N -0.32 -0.37 2.98
S 0.60 -1.35 2.06
O 0.17 -2.68 2.31
O 1.95 -0.92 2.23
C 0.13 -1.02 0.37
O 0.28 0.37 0.15
C 0.03 0.76 -1.11
C 0.14 2.06 -1.62
N -0.21 2.02 -2.90
N -0.51 0.75 -3.11
N -0.39 -0.06 -2.06
H -0.12 0.61 2.86
H -1.30 -0.60 3.00
H 0.79 -1.61 -0.26
H -0.90 -1.34 0.23
H 0.45 2.97 -1.14
H -0.80 0.42 -4.00